Geometry (calculated, isolated molecules, Å, at the energy minimum)

24
C10H8F4N2
C -1.59 -1.66 1.52
F -0.90 -2.72 1.02
H -3.75 -0.45 0.56
F 3.50 1.38 0.14
C 1.72 -1.10 0.87
C -2.93 1.05 -0.78
C -1.62 -0.53 0.54
N -1.91 1.63 -1.33
N 1.48 0.80 -0.77
C -0.46 0.07 -0.02
C -0.68 1.15 -0.96
C -2.84 -0.03 0.16
H -3.91 1.41 -1.05
C 0.91 -0.12 0.09
H -2.59 -2.00 1.78
H 0.83 2.35 -2.10
H 1.95 -1.99 0.27
F -0.96 -1.29 2.67
F 3.45 -0.18 -1.37
C 2.87 0.98 -0.99
C 0.55 1.57 -1.41
H 2.67 -0.66 1.18
H 1.18 -1.41 1.75
H 3.02 1.73 -1.76
SMILES: Cc1c2c(C(F)F)ccnc2cn1C(F)F

26
C11H12O3
C 0.52 -1.23 2.01
H -2.59 1.20 -2.91
C 0.54 -1.18 -2.77
H 0.43 -1.90 -1.96
H -0.23 -1.38 1.24
H 0.66 -0.21 -0.52
C 0.10 1.26 1.71
H 0.63 -1.71 -3.72
O -0.61 -0.36 -2.90
C -2.06 1.22 -1.97
O 2.75 -1.89 2.46
H -3.31 2.68 -1.05
H -2.04 2.71 1.08
H 1.43 -0.58 -2.60
C 1.84 -1.73 1.47
C 0.62 0.22 2.39
H 0.19 2.24 2.16
H 0.27 -1.81 2.89
O 2.10 -1.94 0.32
C -0.63 1.22 0.43
C -0.22 0.40 -0.63
C -0.94 0.40 -1.82
H 3.57 -2.16 2.03
H 1.14 0.43 3.32
C -2.44 2.04 -0.93
C -1.73 2.06 0.27
SMILES: COc1cccc(/C=C\CC(=O)O)c1

17
C5H6N4O2
N -1.27 -1.46 0.50
H 0.35 -2.22 -0.53
O -3.94 -1.02 1.07
O -3.11 -0.08 2.85
H 0.36 1.97 0.36
H 1.46 1.26 -2.40
C -1.74 -0.36 1.02
N -3.05 -0.50 1.71
C -0.07 0.98 0.40
H 2.11 -0.86 -1.44
H 2.70 0.05 -0.05
C 0.58 -0.10 -0.18
C 1.93 0.04 -0.83
N -1.24 0.86 1.03
C -0.08 -1.32 -0.10
N 2.02 1.29 -1.56
H 2.98 1.47 -1.84
SMILES: NCc1cnc([N+](=O)[O-])nc1